**Acidities, calculated (isolated molecules, 298.15 K, machine-learned potential, ±2 kJ/mol)**

CC(C)CNC(=O)C(N)N:

ion formed: atom, deprotonation enthalpy (kJ/mol)
CC(C)C[N-]C(=O)C(N)N: N, 1486.4
CC(C)CNC(=O)C([NH-])N: N, 1571.7
CC(C)CNC(=O)[C-](N)N: C, 1581.8

C=CC1CC(=O)N(Br)C1:

C=CC1[CH-]C(=O)N(Br)C1: C, 1504.7